Reaction enthalpies from bond strengths (calculated, isolated molecules, 298.15 K, bond dissociation enthalpies in kJ/mol, machine-learned potential, ±2 kJ/mol):

CC(C)c1oc(Cl)cc1Cl + chloromethane (CCl) → methane (C) + CC(CCl)c1oc(Cl)cc1Cl: ΔH -16.3 kJ/mol
  broken: H-C in CC(C)c1oc(Cl)cc1Cl 429.8, C-Cl in chloromethane (CCl) 349.7
  formed: H-C in methane (C) 438.0, C-Cl in CC(CCl)c1oc(Cl)cc1Cl 357.8